**Conformers, computed (gas phase, atoms numbered as in the SMILES, hydrogens last, from a machine-learned potential, ±0.004 eV)**

**N#Cc1ccc(C(=O)CC(=O)Cl)cc1**

| conformer | shape | relative energy (eV) |
| --- | --- | --- |
| 1 | C5-C6-C7-O8 170°; C6-C7-C9-C10 -59°; C7-C9-C10-O11 127° | 0.000 |
| 2 | C5-C6-C7-O8 -7°; C6-C7-C9-C10 -62°; C7-C9-C10-O11 123° | 0.000 |
| 3 | C5-C6-C7-O8 177°; C6-C7-C9-C10 -73°; C7-C9-C10-O11 -3° | 0.009 |
| 4 | C5-C6-C7-O8 1°; C6-C7-C9-C10 175°; C7-C9-C10-O11 100° | 0.022 |

**N#Cc1ccc(C(=O)CC(=O)OC(F)(F)F)cc1**

| conformer | shape | relative energy (eV) |
| --- | --- | --- |
| 1 | C5-C6-C7-O8 171°; C6-C7-C9-C10 -60°; C7-C9-C10-O11 130°; C9-C10-O12-C13 179°; C10-O12-C13-F14 62° | 0.000 |
| 2 | C5-C6-C7-O8 8°; C6-C7-C9-C10 61°; C7-C9-C10-O11 -124°; C9-C10-O12-C13 -178°; C10-O12-C13-F14 61° | 0.000 |
| 3 | C5-C6-C7-O8 176°; C6-C7-C9-C10 -69°; C7-C9-C10-O11 -9°; C9-C10-O12-C13 178°; C10-O12-C13-F14 -180° | 0.017 |

**NC(=O)C(=O)CC(=O)C(=O)O**

| conformer | shape | relative energy (eV) |
| --- | --- | --- |
| 1 | H12-N1-C2-O3 3°; N1-C2-C4-O5 -2°; C2-C4-C6-C7 -38°; C4-C6-C7-O8 144°; C6-C7-C9-O10 0°; hydrogen bond O11-H···O8 2.05 Å | 0.000 |
| 2 | H12-N1-C2-O3 -179°; N1-C2-C4-O5 -3°; C2-C4-C6-C7 45°; C4-C6-C7-O8 60°; C6-C7-C9-O10 -7°; hydrogen bond O11-H···O8 2.05 Å | 0.060 |
| 3 | H12-N1-C2-O3 -180°; N1-C2-C4-O5 3°; C2-C4-C6-C7 165°; C4-C6-C7-O8 114°; C6-C7-C9-O10 -3°; hydrogen bond O11-H···O8 2.05 Å | 0.103 |
| 4 | H12-N1-C2-O3 179°; N1-C2-C4-O5 -1°; C2-C4-C6-C7 -37°; C4-C6-C7-O8 145°; C6-C7-C9-O10 -4° | 0.136 |
| 5 | H12-N1-C2-O3 -178°; N1-C2-C4-O5 -1°; C2-C4-C6-C7 48°; C4-C6-C7-O8 64°; C6-C7-C9-O10 -15° | 0.159 |

**NC(=O)C(=O)CC(=O)C=O**

| conformer | shape | relative energy (eV) |
| --- | --- | --- |
| 1 | H11-N1-C2-O3 -3°; N1-C2-C4-O5 0°; C2-C4-C6-C7 39°; C4-C6-C7-O8 -146°; C6-C7-C9-O10 4° | 0.000 |
| 2 | H11-N1-C2-O3 -178°; N1-C2-C4-O5 -3°; C2-C4-C6-C7 47°; C4-C6-C7-O8 64°; C6-C7-C9-O10 -15° | 0.002 |
| 3 | H11-N1-C2-O3 0°; N1-C2-C4-O5 -1°; C2-C4-C6-C7 -169°; C4-C6-C7-O8 -116°; C6-C7-C9-O10 8° | 0.063 |

**NC(=O)C(=O)CC(=O)Cc1ccccc1**

| conformer | shape | relative energy (eV) |
| --- | --- | --- |
| 1 | H16-N1-C2-O3 -2°; N1-C2-C4-O5 7°; C2-C4-C6-C7 68°; C4-C6-C7-O8 12°; C6-C7-C9-C10 54° | 0.000 |
| 2 | H16-N1-C2-O3 179°; N1-C2-C4-O5 7°; C2-C4-C6-C7 67°; C4-C6-C7-O8 14°; C6-C7-C9-C10 50° | 0.000 |
| 3 | H16-N1-C2-O3 -6°; N1-C2-C4-O5 3°; C2-C4-C6-C7 93°; C4-C6-C7-O8 118°; C6-C7-C9-C10 81° | 0.001 |
| 4 | H16-N1-C2-O3 179°; N1-C2-C4-O5 -3°; C2-C4-C6-C7 -56°; C4-C6-C7-O8 -44°; C6-C7-C9-C10 -177° | 0.012 |
| 5 | H16-N1-C2-O3 179°; N1-C2-C4-O5 -2°; C2-C4-C6-C7 176°; C4-C6-C7-O8 118°; C6-C7-C9-C10 -37° | 0.031 |

**NC(=O)C(=O)CC(=O)Cl**

| conformer | shape | relative energy (eV) |
| --- | --- | --- |
| 1 | H10-N1-C2-O3 179°; N1-C2-C4-O5 7°; C2-C4-C6-C7 71°; C4-C6-C7-O8 9° | 0.000 |
| 2 | H10-N1-C2-O3 180°; N1-C2-C4-O5 -3°; C2-C4-C6-C7 -51°; C4-C6-C7-O8 142° | 0.012 |
| 3 | H10-N1-C2-O3 180°; N1-C2-C4-O5 0°; C2-C4-C6-C7 173°; C4-C6-C7-O8 104° | 0.019 |